Tautomers, computed (gas phase, 298.15 K, ±0.4 to 0.8 kcal/mol)

tautomer A: tautomer B | ΔH (A to B) (kcal/mol) | ΔG (A to B) (kcal/mol)
C=CC(SC=CS)C(C)C: C=CC(SCC=S)C(C)C | 3.0 | 3.1
O=C(Cc1ccc([N+](=O)[O-])cc1)OO[N+](=O)[O-]: O=[N+]([O-])OOC(O)=Cc1ccc([N+](=O)[O-])cc1 | 18.3 | 18.3
Cc1nnc(CCOc2ncc[nH]2)c2cc[nH]c12: Cc1n[nH]c(CCOc2ncc[nH]2)c2ccnc1-2 | 1.7 | 1.9
Cc1nnc(CCOc2ncc[nH]2)c2cc[nH]c12: Cc1[nH]nc(CCOc2ncc[nH]2)c2ccnc1-2 | 3.4 | 3.2
CC(N)c1nn[nH]n1: CC(N)c1nnn[nH]1 | -1.2 | -1.0